**Geometry and vibrations (calculated, gas phase, Å, at the energy minimum)**

CC[C@@](O)(C#N)CCCl, C6H10ClNO

19
CC[C@@](O)(C#N)CCCl
C -1.440 -0.982 -1.941
C -0.448 0.051 -1.430
C -0.154 -0.081 0.064
O -1.397 -0.012 0.727
C 0.488 -1.398 0.319
N 1.029 -2.399 0.526
C 0.809 1.031 0.508
C 1.462 0.863 1.863
Cl 0.282 0.905 3.217
H -2.385 -0.900 -1.411
H -1.057 -1.992 -1.803
H -1.624 -0.833 -3.003
H 0.496 -0.025 -1.972
H -0.837 1.060 -1.578
H -1.237 0.072 1.673
H 1.620 1.086 -0.223
H 0.254 1.968 0.464
H 1.981 -0.088 1.946
H 2.158 1.673 2.054

Harmonic vibrations (cm^-1): 43, 99, 136, 150, 165, 226, 232, 266, 334, 413, 421, 443, 464, 575, 634, 678, 683, 799, 898, 913, 965, 1019, 1045, 1092, 1100, 1153, 1190, 1239, 1265, 1328, 1348, 1358, 1387, 1421, 1424, 1461, 1484, 1495, 1507, 1518, 2278, 3042, 3048, 3051, 3094, 3096, 3108, 3125, 3146, 3162, 3768
Zero-point energy: 97.6 kcal/mol
Entropy at 298.15 K (vibrations below 60 cm^-1 counted as 60): 415.9 J/(mol K)
Rotational constants (GHz): 2.302, 0.841, 0.767

CC[C@@](O)(C#N)CN(C)C, C7H14N2O

24
CC[C@@](O)(C#N)CN(C)C
C -1.336 -1.074 -2.889
C -1.348 -1.003 -1.370
C -0.221 -0.147 -0.798
O 1.012 -0.689 -1.199
C -0.362 1.236 -1.330
N -0.499 2.309 -1.739
C -0.277 -0.135 0.739
N 0.984 0.329 1.303
C 0.994 1.770 1.531
C 1.302 -0.371 2.540
H -0.386 -1.467 -3.243
H -1.483 -0.088 -3.328
H -2.132 -1.724 -3.243
H -1.221 -1.999 -0.944
H -2.299 -0.604 -1.010
H 1.633 -0.395 -0.512
H -0.425 -1.172 1.039
H -1.136 0.450 1.089
H 1.978 2.066 1.891
H 0.246 2.063 2.280
H 0.791 2.306 0.610
H 1.349 -1.443 2.357
H 2.275 -0.039 2.898
H 0.562 -0.179 3.328

Harmonic vibrations (cm^-1): 37, 88, 115, 146, 156, 187, 231, 240, 260, 277, 333, 389, 390, 423, 458, 472, 583, 622, 667, 742, 805, 856, 925, 986, 1036, 1042, 1070, 1081, 1109, 1125, 1155, 1188, 1220, 1250, 1306, 1311, 1346, 1357, 1399, 1423, 1441, 1450, 1470, 1480, 1496, 1498, 1508, 1508, 1515, 1518, 1522, 2276, 2968, 2971, 2996, 3043, 3051, 3086, 3089, 3095, 3099, 3127, 3132, 3140, 3157, 3632
Zero-point energy: 131.6 kcal/mol
Entropy at 298.15 K (vibrations below 60 cm^-1 counted as 60): 439.2 J/(mol K)
Rotational constants (GHz): 2.142, 0.899, 0.733